Computed conformers (isolated molecules, atoms numbered as in the SMILES, hydrogens last, from a machine-learned potential, ±0.1 kcal/mol)

CCNC(=O)NCN(C)C:

conformer: shape, relative energy (kcal/mol)
- 1: C1-C2-N3-C4 77°; C2-N3-C4-O5 10°; N3-C4-N6-C7 -22°; C4-N6-C7-N8 75°; N6-C7-N8-C9 65°; hydrogen bond N3-H···N8 2.14 Å, 0.00
- 2: C1-C2-N3-C4 76°; C2-N3-C4-O5 12°; N3-C4-N6-C7 -167°; C4-N6-C7-N8 98°; N6-C7-N8-C9 168°, 2.10
- 3: C1-C2-N3-C4 -170°; C2-N3-C4-O5 13°; N3-C4-N6-C7 -170°; C4-N6-C7-N8 92°; N6-C7-N8-C9 64°, 2.66
- 4: C1-C2-N3-C4 -168°; C2-N3-C4-O5 10°; N3-C4-N6-C7 170°; C4-N6-C7-N8 -100°; N6-C7-N8-C9 -168°, 3.32

CN(C)CNC(=O)NCC(C)(C)C:

- 1: C1-N2-C4-N5 -172°; N2-C4-N5-C6 74°; C4-N5-C6-O7 156°; N5-C6-N8-C9 -172°; C6-N8-C9-C10 97°; hydrogen bond N8-H···N2 2.09 Å, 0.00
- 2: C1-N2-C4-N5 65°; N2-C4-N5-C6 75°; C4-N5-C6-O7 154°; N5-C6-N8-C9 -175°; C6-N8-C9-C10 -108°; hydrogen bond N8-H···N2 2.09 Å, 0.26
- 3: C1-N2-C4-N5 70°; N2-C4-N5-C6 -99°; C4-N5-C6-O7 -13°; N5-C6-N8-C9 170°; C6-N8-C9-C10 -95°, 2.64
- 4: C1-N2-C4-N5 -63°; N2-C4-N5-C6 92°; C4-N5-C6-O7 10°; N5-C6-N8-C9 -170°; C6-N8-C9-C10 94°, 2.65

CN(C)CNC(=O)NCC1CC1:

- 1: C1-N2-C4-N5 -172°; N2-C4-N5-C6 73°; C4-N5-C6-O7 160°; N5-C6-N8-C9 -169°; C6-N8-C9-C10 79°; hydrogen bond N8-H···N2 2.13 Å, 0.00
- 2: C1-N2-C4-N5 -173°; N2-C4-N5-C6 74°; C4-N5-C6-O7 158°; N5-C6-N8-C9 -170°; C6-N8-C9-C10 89°; hydrogen bond N8-H···N2 2.11 Å, 0.05
- 3: C1-N2-C4-N5 65°; N2-C4-N5-C6 76°; C4-N5-C6-O7 154°; N5-C6-N8-C9 -176°; C6-N8-C9-C10 -95°; hydrogen bond N8-H···N2 2.11 Å, 0.38
- 4: C1-N2-C4-N5 -173°; N2-C4-N5-C6 72°; C4-N5-C6-O7 160°; N5-C6-N8-C9 -169°; C6-N8-C9-C10 93°; hydrogen bond N8-H···N2 2.08 Å, 0.40
- 5: C1-N2-C4-N5 -172°; N2-C4-N5-C6 75°; C4-N5-C6-O7 157°; N5-C6-N8-C9 -173°; C6-N8-C9-C10 -168°; hydrogen bond N8-H···N2 2.14 Å, 1.00

CN(C)CNC(=O)NCO:

- 1: C1-N2-C4-N5 -172°; N2-C4-N5-C6 71°; C4-N5-C6-O7 164°; N5-C6-N8-C9 -172°; C6-N8-C9-O10 62°; hydrogen bond N8-H···N2 2.16 Å; hydrogen bond O10-H···O7 2.25 Å, 0.00
- 2: C1-N2-C4-N5 65°; N2-C4-N5-C6 73°; C4-N5-C6-O7 155°; N5-C6-N8-C9 -176°; C6-N8-C9-O10 -67°; hydrogen bond N8-H···N2 2.12 Å; hydrogen bond O10-H···O7 2.26 Å, 1.45
- 3: C1-N2-C4-N5 -64°; N2-C4-N5-C6 99°; C4-N5-C6-O7 1°; N5-C6-N8-C9 172°; C6-N8-C9-O10 -62°; hydrogen bond O10-H···O7 2.26 Å, 1.95
- 4: C1-N2-C4-N5 69°; N2-C4-N5-C6 -103°; C4-N5-C6-O7 -11°; N5-C6-N8-C9 -172°; C6-N8-C9-O10 63°; hydrogen bond O10-H···O7 2.28 Å, 2.45
- 5: C1-N2-C4-N5 -63°; N2-C4-N5-C6 102°; C4-N5-C6-O7 -1°; N5-C6-N8-C9 25°; C6-N8-C9-O10 -77°; hydrogen bond N5-H···O10 2.16 Å, 3.55

CN(C)CNC(=O)NCS:

- 1: C1-N2-C4-N5 -173°; N2-C4-N5-C6 71°; C4-N5-C6-O7 162°; N5-C6-N8-C9 -169°; C6-N8-C9-S10 72°; hydrogen bond N8-H···N2 2.11 Å, 0.00
- 2: C1-N2-C4-N5 168°; N2-C4-N5-C6 101°; C4-N5-C6-O7 11°; N5-C6-N8-C9 -168°; C6-N8-C9-S10 73°, 2.24
- 3: C1-N2-C4-N5 169°; N2-C4-N5-C6 101°; C4-N5-C6-O7 13°; N5-C6-N8-C9 168°; C6-N8-C9-S10 -72°, 2.56
- 4: C1-N2-C4-N5 -171°; N2-C4-N5-C6 74°; C4-N5-C6-O7 158°; N5-C6-N8-C9 -171°; C6-N8-C9-S10 -169°; hydrogen bond N8-H···N2 2.13 Å, 2.66
- 5: C1-N2-C4-N5 66°; N2-C4-N5-C6 74°; C4-N5-C6-O7 158°; N5-C6-N8-C9 -172°; C6-N8-C9-S10 -177°; hydrogen bond N8-H···N2 2.12 Å, 3.35

CN(C)CNC(=O)NC[N+](=O)[O-]:

- 1: C1-N2-C4-N5 63°; N2-C4-N5-C6 65°; C4-N5-C6-O7 167°; N5-C6-N8-C9 -166°; C6-N8-C9-N10 75°; hydrogen bond N8-H···N2 2.03 Å, 0.00
- 2: C1-N2-C4-N5 172°; N2-C4-N5-C6 -75°; C4-N5-C6-O7 -146°; N5-C6-N8-C9 -162°; C6-N8-C9-N10 82°; hydrogen bond N8-H···N2 2.03 Å, 0.53
- 3: C1-N2-C4-N5 -63°; N2-C4-N5-C6 -96°; C4-N5-C6-O7 -2°; N5-C6-N8-C9 167°; C6-N8-C9-N10 -75°, 2.75